**Enthalpies of homolysis, computed (isolated molecules, 298.15 K, some bonds left out, ±0.5 kcal/mol)**

C=CCC1OC1CC:

bond: radicals formed, enthalpy of homolysis (kcal/mol)
C-H: [CH]=CCC1OC1CC + [H], 111.1
C-H: C=[C]CC1OC1CC + [H], 108.2
C-H: C=CCC1O[C]1CC + [H], 102.3
C-H: C=CC[C]1OC1CC + [H], 102.2
C-H: [CH2]CC1OC1CC=C + [H], 101.8
C-C: [CH]=C + [CH2]C1OC1CC, 98.1
C-H: C=CCC1OC1[CH]C + [H], 96.7
C-C: C=CCC1[CH]O1 + [CH2]C, 95.7
C-C: [CH2]C1OC1CC=C + [CH3], 87.6
C-H: C=C[CH]C1OC1CC + [H], 84.8
C-C: [CH2]C=C + CCC1[CH]O1, 81.3

CC(=O)C1OC1C#N:

C-C: CC(=O)C1[CH]O1 + [C]#N, 119.2
C-H: CC(=O)[C]1OC1C#N + [H], 100.2
C-H: CC(=O)C1O[C]1C#N + [H], 99.8
C-H: [CH2]C(=O)C1OC1C#N + [H], 95.5
C-C: [CH3] + N#CC1OC1[C]=O, 87.7
C-C: C[C]=O + N#CC1[CH]O1, 87.7

CC(=O)C1OC1C(=O)O:

O-H: CC(=O)C1OC1C([O])=O + [H], 111.2
C-O: CC(=O)C1OC1[C]=O + [OH], 109.4
C-H: CC(=O)C1O[C]1C(=O)O + [H], 101.6
C-H: CC(=O)[C]1OC1C(=O)O + [H], 99.1
C-H: [CH2]C(=O)C1OC1C(=O)O + [H], 95.8
C-C: CC(=O)C1[CH]O1 + O=[C]O, 94.2
C-C: C[C]=O + O=C(O)C1[CH]O1, 88.1
C-C: [CH3] + O=[C]C1OC1C(=O)O, 87.3

CC(=O)C1OC1O:

C-O: CC(=O)C1[CH]O1 + [OH], 107.5
C-H: CC(=O)C1O[C]1O + [H], 105.2
C-H: CC(=O)[C]1OC1O + [H], 98.5
C-H: [CH2]C(=O)C1OC1O + [H], 95.9
C-C: C[C]=O + OC1[CH]O1, 88.7
C-C: [CH3] + O=[C]C1OC1O, 87.8

CC1OC1C1CCC1:

C-H: C[C]1OC1C1CCC1 + [H], 102.2
C-H: CC1O[C]1C1CCC1 + [H], 101.7
C-H: CC1OC1C1[CH]CC1 + [H], 101.1
C-H: CC1OC1C1C[CH]C1 + [H], 100.4
C-H: [CH2]C1OC1C1CCC1 + [H], 99.4
C-C: CC1[CH]O1 + [CH]1CCC1, 97.4
C-H: CC1OC1[C]1CCC1 + [H], 97.1
C-C: [CH3] + [CH]1OC1C1CCC1, 96.7

CC1OC1N(C)C:

C-H: [CH2]C1OC1N(C)C + [H], 99.9
C-H: C[C]1OC1N(C)C + [H], 99.0
C-H: CC1O[C]1N(C)C + [H], 98.6
C-C: [CH3] + CN(C)C1[CH]O1, 94.2
C-H: [CH2]N(C)C1OC1C + [H], 93.7
C-N: CC1[CH]O1 + C[N]C, 88.9
C-N: C[N]C1OC1C + [CH3], 77.8

CN(C)C1OC1S:

C-H: CN(C)C1O[C]1S + [H], 101.7
C-H: CN(C)[C]1OC1S + [H], 97.4
C-H: [CH2]N(C)C1OC1S + [H], 94.0
C-N: C[N]C + SC1[CH]O1, 89.7
S-H: CN(C)C1OC1[S] + [H], 85.1
C-N: [CH3] + C[N]C1OC1S, 80.0
C-S: CN(C)C1[CH]O1 + [SH], 77.9

COC(=O)C1OC1C:

C-H: COC(=O)C1O[C]1C + [H], 102.2
C-H: COC(=O)[C]1OC1C + [H], 100.8
C-O: C[O] + CC1OC1[C]=O, 100.3
C-H: [CH2]C1OC1C(=O)OC + [H], 99.9
C-H: [CH2]OC(=O)C1OC1C + [H], 99.6
C-C: COC(=O)C1[CH]O1 + [CH3], 97.4
C-C: CO[C]=O + CC1[CH]O1, 96.6
C-O: [CH3] + CC1OC1C([O])=O, 88.6